# Computed isomers (gas phase, 298.15 K)

## C8H14O2S (±0.9 kJ/mol)

isomer: relative enthalpy (kJ/mol)
- CC(C)[C@H](C=O)/C=C/[S@](C)=O: 0
- CC(C)[C@H](C=O)/C=C/[S@@](C)=O: 0
- CC(C)[C@H](C=O)/C=C\[S@@](C)=O: 7
- CC(C)[C@H](C=O)/C=C\[S@](C)=O: 7

## C12H11NO2 (±1 kJ/mol)

- C#CC[C@H]1NC(=O)[C@H]1Oc1ccccc1: 0
- C#CC[C@H]1NC(=O)[C@@H]1Oc1ccccc1: 2

## C10H11F2NO2 (±3 kJ/mol)

- O=C(O)[C@H](Cc1ccccc1)NC(F)F: 0
- CC(=O)N(c1cccc(O)c1C)C(F)F: 13

## C10H19FN2O2 (±1 kJ/mol)

- CON[C@H]1[C@H](O)C[C@H](N)[C@H]2C[C@H](F)[C@@]12C: 0
- CON[C@H]1[C@H](O)C[C@H](N)[C@@H]2C[C@H](F)[C@@]21C: 3
- CON[C@H]1[C@H](O)C[C@@H](N)[C@H]2C[C@@H](F)[C@@]12C: 10
- CON[C@H]1[C@H](O)C[C@H](N)[C@@H]2C[C@H](F)[C@]21C: 52